Bond dissociation enthalpies, calculated (gas phase, 298.15 K, from a machine-learned potential, ±0.5 kcal/mol):

Sc1ncco1:

bond: radicals formed | bond dissociation enthalpy (kcal/mol)
- C-S: sulfanyl radical ([SH]) + [c]1ncco1 | 93.8
- S-H: [S]c1ncco1 + hydrogen atom ([H]) | 80.2
- C-H: Sc1n[c]co1 + hydrogen atom ([H]) | 119.2
- C-H: Sc1nc[c]o1 + hydrogen atom ([H]) | 121.9

CC(CCC(N)=O)P(C)(C)=O:

- C-C: methyl radical ([CH3]) + CP(C)(=O)[CH]CCC(N)=O | 86.9
- C-C: C[CH]P(C)(C)=O + [CH2]CC(N)=O | 91.4
- C-C: [CH2]C(C)P(C)(C)=O + [CH2]C(N)=O | 90.5
- C-C: [CH2]CC(C)P(C)(C)=O + N[C]=O | 93.1
- C-N: CC(CC[C]=O)P(C)(C)=O + amino radical ([NH2]) | 102.9
- C-P: C[CH]CCC(N)=O + C[P](C)=O | 87.9
- C-P: CC(CCC(N)=O)[P](C)=O + methyl radical ([CH3]) | 86.8
- C-H: [CH2]C(CCC(N)=O)P(C)(C)=O + hydrogen atom ([H]) | 100.1
- C-H: C[C](CCC(N)=O)P(C)(C)=O + hydrogen atom ([H]) | 94.9
- C-H: CC([CH]CC(N)=O)P(C)(C)=O + hydrogen atom ([H]) | 97.7
- C-H: CC(C[CH]C(N)=O)P(C)(C)=O + hydrogen atom ([H]) | 98.5
- N-H: CC(CCC([NH])=O)P(C)(C)=O + hydrogen atom ([H]) | 115.2
- C-H: [CH2]P(C)(=O)C(C)CCC(N)=O + hydrogen atom ([H]) | 103.0